**Computed enthalpies of isomers (gas phase, 298.15 K)**

C7H7NO6 (±1 kJ/mol):

| isomer | enthalpy above the lowest of these (kJ/mol) |
| --- | --- |
| O=C(O)C[C@@H]1C(=O)NC(=O)[C@H]1C(=O)O | 0.0 |
| O=C(O)C[C@@H]1C(=O)NC(=O)[C@@H]1C(=O)O | 4.4 |

C7H14O3Si (±2 kJ/mol):

| isomer | enthalpy above the lowest of these (kJ/mol) |
| --- | --- |
| C[Si](C)(C)CC(=O)CC(=O)O | 0.0 |
| C[Si](C)(C)C[C@@H](C=O)C(=O)O | 46.4 |
| C[Si](C)(C)CC(=O)OCC=O | 63.8 |
| C[Si](C)(C)CC(=O)C(=O)CO | 97.3 |
| O=C(O)CCO[SiH2]C1CCC1 | 115.5 |
| CC(C)CC(=O)OC(=O)C[SiH3] | 131.9 |

C13H12N2O2 (±1.1 kJ/mol):

| isomer | enthalpy above the lowest of these (kJ/mol) |
| --- | --- |
| CC#C[C@@H]1C(=O)NC(=O)[C@H]1c1ccc(N)cc1 | 0.0 |
| CC#C[C@@H]1C(=O)NC(=O)[C@@H]1c1ccc(N)cc1 | 4.4 |

C9H15NO2 (±0.9 kJ/mol):

| isomer | enthalpy above the lowest of these (kJ/mol) |
| --- | --- |
| C=CC/C=C/N(C)COC(C)=O | 0.0 |
| C=CC/C=C\N(C)COC(C)=O | 13.4 |

C12H12O (±2 kJ/mol):

| isomer | enthalpy above the lowest of these (kJ/mol) |
| --- | --- |
| C=C(/C=C/C(C)=O)c1ccccc1 | 0.0 |
| C=C(/C=C/C=O)Cc1ccccc1 | 22.2 |
| CC(=O)C=C=Cc1ccc(C)cc1 | 40.1 |
| CC#CCc1cccc(C(C)=O)c1 | 54.2 |
| O=CC=C=CCCc1ccccc1 | 84.4 |
| CC#Cc1cccc(/C=C/CO)c1 | 119.3 |
| C#CC/C=C(\O)Cc1ccccc1 | 125.2 |
| CC(=O)C1=C[C@@H]1Cc1ccccc1 | 149.8 |
| C#C/C=C/OCCc1ccccc1 | 165.1 |
| C=C(C)C1=C[C@@H]1Oc1ccccc1 | 208.3 |
| CC#C/C(=C/c1ccco1)C1CC1 | 242.9 |
| C=CC[C@@H]1C=C1Oc1ccccc1 | 265.0 |

C17H24N4O3 (±1.4 kJ/mol):

| isomer | enthalpy above the lowest of these (kJ/mol) |
| --- | --- |
| CCO[C@@H]1[C@H](C)[C@@H](N(C)c2ccc3n[nH]nc3c2)CC[C@H]1C(=O)O | 0.0 |
| CCO[C@@H]1[C@H](C)[C@@H](N(C)c2ccc3n[nH]nc3c2)CC[C@@H]1C(=O)O | 0.5 |
| CCO[C@@H]1[C@@H](C)[C@H](N(C)c2ccc3n[nH]nc3c2)CC[C@H]1C(=O)O | 5.0 |
| CCO[C@@H]1[C@@H](C)[C@@H](N(C)c2ccc3n[nH]nc3c2)CC[C@@H]1C(=O)O | 17.3 |

C9H12O5 (±1 kJ/mol):

| isomer | enthalpy above the lowest of these (kJ/mol) |
| --- | --- |
| COC(=O)CC(=O)/C=C(\O)CC(C)=O | 0.0 |
| COC(=O)CC(=O)/C=C(/O)CC(C)=O | 19.2 |

C10H8BrNO (±2 kJ/mol):

| isomer | enthalpy above the lowest of these (kJ/mol) |
| --- | --- |
| N#Cc1ccc(C[C@@H](Br)C=O)cc1 | 0.0 |
| Brc1coc(Cc2ccccc2)n1 | 6.1 |
| Brc1nc(Cc2ccccc2)co1 | 18.3 |
| C=C/C=C(/C(=O)Br)c1ccncc1 | 56.0 |
| N#Cc1ccc(/C=C\OCBr)cc1 | 62.7 |
| C#Cc1cccc(NC(=O)CBr)c1 | 74.9 |
| C#CCNC(=O)c1cccc(Br)c1 | 98.5 |
| Brc1cc(Cc2ccccc2)on1 | 102.6 |